# Electron affinities of radicals, calculated (isolated molecules, 298.15 K, from a machine-learned potential, ±0.4 kcal/mol)

radical,anion,electron affinity (kcal/mol)
[NH]Nc1n[nH]nc1N,[NH-]Nc1n[nH]nc1N,20.5
CC(Br)CCC[NH],CC(Br)CCC[NH-],24.0
N[N]c1n[nH]nc1N,N[N-]c1n[nH]nc1N,26.0
CC(=O)[C](O)S,CC(=O)[C-](O)S,38.5
[NH]c1n[nH]nc1NN,[NH-]c1n[nH]nc1NN,39.7
O=C[C]1CCCCCS1,O=C[C-]1CCCCCS1,42.6
[O]Cc1cocn1,[O-]Cc1cocn1,49.9
[CH2]S(=O)C(C)(O)O,[CH2-]S(=O)C(C)(O)O,50.8
NNC1=N[N]N=C1N,NNc1n[n-]nc1N,55.1
[CH2]C(=O)C(O)S,[CH2-]C(=O)C(O)S,57.9
CC(=O)C(O)[S],CC(=O)C(O)[S-],65.2
C=CCOC=CC([NH])=O,C=CCOC=CC([NH-])=O,66.2
[O]B(O)C1CCN1,[O-]B(O)C1CCN1,67.2